Computed isomers (gas phase, 298.15 K)

**C9H14O4 (±0.2 kcal/mol)**

isomer	enthalpy above the lowest of these (kcal/mol)
COC[C@H]1CC[C@@H](CC(=O)O)C1=O	0.1
COC[C@H]1CC[C@H](CC(=O)O)C1=O	0.0

**C14H16N2O2 (±0.8 kcal/mol)**

isomer	enthalpy above the lowest of these (kcal/mol)
CC(C)(C)c1ccc(-c2ccc([N+](=O)[O-])cc2)[nH]1	63.7
CO/C(Cc1ccco1)=N/Cc1ccc(N)cc1	36.8
CC(=O)N(O)c1cc2ccncc2cc1C(C)C	31.5
C#CCNC(=O)[C@H](CCc1ccccc1)C(N)=O	25.7
N[C@H](Cc1ccccc1)C(=O)NCc1ccco1	13.6
Nc1ccc([C@H]2C(=O)NC(=O)[C@@H]2C2CCC2)cc1	0.0

**C10H19N3S (±0.2 kcal/mol)**

isomer	enthalpy above the lowest of these (kcal/mol)
C1CN[C@H]2NCC[C@@H]3SCNC[C@@]23C1	14.6
C1CN[C@H]2NCC[C@@H]3SCNC[C@]23C1	8.0
C1CN[C@H]2NCC[C@H]3SCNC[C@@]23C1	1.7
C1CN[C@H]2NCC[C@H]3SCNC[C@]23C1	0.0